Computed positions (Å), relaxed molecules. Atoms in the order of the SMILES, hydrogens last

# O=C(Cc1ccccc1)C(=O)C1CCC1

Double bonds: O1=C2, C10=O11
Aromatic bonds: C4:C5, C4:C9, C5:C6, C6:C7, C7:C8, C8:C9

Positions:
O1 -0.861 2.355 1.687
C2 -0.547 2.012 0.571
C3 0.764 2.365 -0.091
C4 1.590 1.101 -0.150
C5 1.604 0.304 -1.294
C6 2.301 -0.899 -1.305
C7 2.987 -1.320 -0.171
C8 2.976 -0.530 0.975
C9 2.278 0.671 0.985
C10 -1.498 1.129 -0.255
O11 -1.531 1.274 -1.458
C12 -2.287 0.121 0.516
C13 -3.146 -0.802 -0.366
C14 -1.981 -1.817 -0.390
C15 -1.368 -1.104 0.835
H16 1.250 3.131 0.508
H17 0.570 2.737 -1.095
H18 1.058 0.625 -2.171
H19 2.307 -1.508 -2.199
H20 3.528 -2.256 -0.179
H21 3.507 -0.851 1.860
H22 2.259 1.279 1.880
H23 -2.739 0.607 1.379
H24 -4.004 -1.179 0.187
H25 -3.471 -0.390 -1.317
H26 -1.361 -1.685 -1.275
H27 -2.228 -2.870 -0.279
H28 -0.290 -0.938 0.840
H29 -1.662 -1.564 1.776

# N#CCC1=C[C@H](C(F)F)C1

Double bond: C4=C5
Triple bond: N1#C2

Positions:
N1 -1.321 -2.823 2.087
C2 -0.439 -2.081 2.008
C3 0.673 -1.136 1.871
C4 0.510 -0.282 0.657
C5 0.506 1.042 0.446
C6 0.297 0.902 -1.047
C7 -1.009 1.433 -1.553
F8 -1.014 2.793 -1.491
F9 -1.183 1.093 -2.857
C10 0.307 -0.640 -0.800
H11 0.726 -0.520 2.768
H12 1.597 -1.715 1.809
H13 0.610 1.905 1.087
H14 1.100 1.275 -1.682
H15 -1.870 1.068 -0.989
H16 1.133 -1.165 -1.278
H17 -0.626 -1.149 -1.036